# Computed geometry and vibrations (isolated molecules, Å, at the energy minimum)

## C=C/C=C\[C@H](C=O)c1cccs1, C10H10OS

22
C10H10OS
H -4.0046 0.9555 -2.8093
H -0.8799 0.4175 1.7005
C 3.2750 -0.4954 2.2069
C 2.6653 0.2259 0.0929
C 3.7151 0.0465 1.0348
C -2.2054 0.6850 0.1033
C -3.7553 1.0143 -1.7609
C 1.4458 -0.1714 0.5679
S 1.5873 -0.7813 2.1747
H 0.2681 0.3812 -1.0947
O -0.3641 -1.9585 -1.7349
C 0.1445 -0.1919 -0.1754
H 3.8453 -0.7355 3.0879
C -1.0210 0.3360 0.6301
H 2.8000 0.6346 -0.8974
H -4.5099 1.3989 -1.0872
H -0.2203 -2.3503 0.2359
H -2.9742 1.0519 0.7740
H -1.8288 0.2280 -2.0008
H 4.7451 0.3095 0.8516
C -0.1695 -1.6234 -0.5946
C -2.5585 0.6231 -1.3052

Harmonic vibrations (cm^-1): 27, 38, 76, 91, 134, 142, 172, 232, 305, 329, 365, 436, 465, 521, 589, 619, 653, 663, 710, 731, 779, 793, 842, 873, 917, 922, 936, 980, 988, 1030, 1053, 1059, 1066, 1100, 1172, 1210, 1228, 1242, 1270, 1306, 1336, 1390, 1402, 1413, 1473, 1481, 1577, 1633, 1691, 1774, 2935, 3077, 3148, 3153, 3176, 3181, 3210, 3226, 3247, 3257
Zero-point energy: 447.7 kJ/mol
Entropy at 298.15 K (vibrations below 60 cm^-1 counted as 60): 458.0 J/(mol K)
Rotational constants (GHz): 1.841, 0.421, 0.395

## C=C/C=C/[C@H](Cl)C=O, C6H7ClO

15
C6H7ClO
H -0.2835 -2.2146 1.0899
H -0.1430 1.8468 -1.1742
C 0.2131 -0.1952 -0.6143
C 0.4489 0.9895 -1.4804
C 1.9150 1.3742 -1.4969
Cl 0.0196 0.6123 -3.1872
H -2.0805 -0.3241 2.7066
H -1.0874 0.7667 0.7202
C -0.7892 -1.2911 1.3468
H 0.7291 -1.1090 -0.8876
C -0.5742 -0.1557 0.4688
H 2.5873 0.6228 -1.9445
C -1.5688 -1.2369 2.4326
H -1.7101 -2.0979 3.0681
O 2.3236 2.4122 -1.0480

Harmonic vibrations (cm^-1): 42, 81, 132, 150, 166, 262, 315, 369, 387, 484, 557, 652, 760, 866, 936, 960, 973, 996, 1030, 1078, 1127, 1188, 1223, 1242, 1313, 1327, 1338, 1407, 1461, 1651, 1703, 1786, 2957, 3133, 3149, 3152, 3161, 3166, 3248
Zero-point energy: 298.6 kJ/mol
Entropy at 298.15 K (vibrations below 60 cm^-1 counted as 60): 396.2 J/(mol K)
Rotational constants (GHz): 2.704, 0.794, 0.646

## C=CC[C@H](C=O)/C=C/C(C)C, C10H16O

27
C10H16O
H -3.3966 -1.8470 1.7227
C -0.4894 -1.7769 1.8259
O -1.0387 -1.8118 2.8998
H -2.1744 0.3540 1.8941
H 0.3666 0.8563 1.3708
H 2.8057 2.7890 -1.9529
C 3.5533 0.4483 -0.7450
C -0.8685 -0.8437 0.6943
C 1.9887 2.0763 -1.8408
H 3.7408 -0.1757 0.1277
C -2.2169 -0.1594 0.9311
C 0.2534 0.1486 0.5535
H -4.3019 -0.4178 -0.8328
H 1.9383 1.4781 -2.7522
C 1.0956 0.1984 -0.4791
H 2.2403 1.8047 0.2710
H 0.3826 -2.4231 1.6174
H 3.5579 -0.1940 -1.6275
C -4.3085 -1.1342 -0.0211
H -5.1152 -1.8524 0.0002
H 1.0564 2.6315 -1.7495
H -2.3615 0.5947 0.1564
H 4.3742 1.1583 -0.8442
C -3.3636 -1.1222 0.9182
H 0.9713 -0.5110 -1.2954
C 2.2180 1.1799 -0.6256
H -0.9078 -1.4490 -0.2169

Harmonic vibrations (cm^-1): 28, 51, 70, 86, 100, 111, 165, 205, 229, 257, 259, 290, 328, 386, 415, 442, 477, 517, 626, 713, 847, 850, 870, 916, 932, 937, 951, 968, 975, 999, 1000, 1033, 1094, 1112, 1137, 1158, 1173, 1204, 1235, 1253, 1300, 1316, 1324, 1336, 1348, 1368, 1389, 1401, 1416, 1420, 1456, 1484, 1494, 1497, 1509, 1517, 1691, 1712, 1775, 2926, 3029, 3030, 3032, 3037, 3042, 3092, 3102, 3107, 3114, 3117, 3119, 3130, 3140, 3170, 3234
Zero-point energy: 619.5 kJ/mol
Entropy at 298.15 K (vibrations below 60 cm^-1 counted as 60): 482.3 J/(mol K)
Rotational constants (GHz): 1.844, 0.457, 0.387

## C=CC[C@H](C=O)/C=C\C(C)C, C10H16O

27
C10H16O
H -0.5749 -1.8369 2.3357
H 2.0195 3.2049 -0.7364
H -2.0523 1.0380 -0.5430
H 0.9003 0.3722 -0.0548
H -0.4855 3.0612 -0.3907
C -0.4852 -2.0115 0.1707
H 0.0735 -3.9124 -0.7098
C -1.4690 -0.9099 -0.0870
C 0.1399 1.0189 -0.4994
H -1.6378 -3.5169 -0.8745
H -0.0017 -3.4063 1.7576
C -0.7042 -2.5956 1.5652
C -1.2143 0.3719 -0.3650
C 1.5567 2.9741 0.2158
H 0.5302 -1.6153 0.1182
C 0.4415 1.0874 -1.9829
O 0.5112 2.1068 -2.6240
H -0.2178 2.3021 1.1792
H 0.5608 0.1031 -2.4722
C 2.2259 3.1968 1.3462
H 1.7851 2.9803 2.3110
C -0.6295 -3.0998 -0.8926
C 0.1769 2.3953 0.1667
H 3.2256 3.6060 1.3376
H -2.5121 -1.2117 -0.0343
H -1.7145 -2.9983 1.6539
H -0.4482 -2.7044 -1.8913

Harmonic vibrations (cm^-1): 18, 26, 65, 79, 99, 126, 181, 206, 229, 249, 273, 324, 339, 384, 413, 432, 542, 598, 627, 713, 776, 830, 861, 907, 931, 937, 948, 963, 975, 994, 1008, 1032, 1059, 1112, 1136, 1158, 1172, 1199, 1244, 1253, 1285, 1316, 1333, 1338, 1344, 1372, 1401, 1414, 1417, 1439, 1457, 1484, 1494, 1497, 1509, 1516, 1692, 1701, 1775, 2921, 3029, 3031, 3039, 3046, 3060, 3092, 3102, 3109, 3115, 3118, 3122, 3140, 3150, 3168, 3234
Zero-point energy: 620.1 kJ/mol
Entropy at 298.15 K (vibrations below 60 cm^-1 counted as 60): 479.1 J/(mol K)
Rotational constants (GHz): 1.586, 0.545, 0.459